Electron affinities of radicals, computed (gas phase, 298.15 K, ±2 kJ/mol)

{"radical": "CN(CC1CC1)C(=O)CC[NH]", "anion": "CN(CC1CC1)C(=O)CC[NH-]", "electron_affinity_kj_per_mol": 92.6}
{"radical": "O=CC1C[N]COC1", "anion": "O=CC1C[N-]COC1", "electron_affinity_kj_per_mol": 164.3}
{"radical": "CN(CC1CC1)C(=O)[CH]CN", "anion": "CN(CC1CC1)C(=O)[CH-]CN", "electron_affinity_kj_per_mol": 165.9}
{"radical": "N[CH]C(=O)Nc1cccc(C(N)=O)c1", "anion": "N[CH-]C(=O)Nc1cccc(C(N)=O)c1", "electron_affinity_kj_per_mol": 166.5}
{"radical": "O=C[C]1CNCOC1", "anion": "O=C[C-]1CNCOC1", "electron_affinity_kj_per_mol": 198.5}
{"radical": "N=C(C[CH]C(=O)O)OCc1ccco1", "anion": "N=C(C[CH-]C(=O)O)OCc1ccco1", "electron_affinity_kj_per_mol": 207.0}
{"radical": "CC([O])NC(=O)c1ccccc1", "anion": "CC([O-])NC(=O)c1ccccc1", "electron_affinity_kj_per_mol": 261.2}
{"radical": "O=C1C=CC=C[C]1C(F)(F)F", "anion": "O=c1cccc[c-]1C(F)(F)F", "electron_affinity_kj_per_mol": 275.4}
{"radical": "[CH2]S(=O)(=O)c1ccc(C#N)cc1Br", "anion": "[CH2-]S(=O)(=O)c1ccc(C#N)cc1Br", "electron_affinity_kj_per_mol": 287.8}
{"radical": "[NH]C(=O)c1cccc(NC(=O)CN)c1", "anion": "[NH-]C(=O)c1cccc(NC(=O)CN)c1", "electron_affinity_kj_per_mol": 301.5}
{"radical": "NCC(=O)[N]c1cccc(C(N)=O)c1", "anion": "NCC(=O)[N-]c1cccc(C(N)=O)c1", "electron_affinity_kj_per_mol": 302.3}
{"radical": "CC(O)[N]C(=O)c1ccccc1", "anion": "CC(O)[N-]C(=O)c1ccccc1", "electron_affinity_kj_per_mol": 319.4}
{"radical": "N=C(CCC([O])=O)OCc1ccco1", "anion": "N=C(CCC(=O)[O-])OCc1ccco1", "electron_affinity_kj_per_mol": 365.5}